Computed vibrations (isolated molecules, harmonic)

CC(=O)/C=N/OC(=O)Cc1ccc(N)cc1, C11H12N2O3

Frequencies (harmonic, cm-1): 14, 16, 24, 55, 82, 95, 96, 142, 155, 225, 267, 281, 284, 317, 354, 398, 416, 422, 464, 516, 533, 558, 580, 619, 648, 654, 713, 753, 809, 821, 830, 852, 870, 913, 952, 952, 964, 972, 985, 1034, 1036, 1054, 1089, 1119, 1146, 1200, 1227, 1250, 1266, 1308, 1321, 1341, 1348, 1360, 1409, 1468, 1474, 1477, 1480, 1559, 1635, 1654, 1657, 1676, 1754, 1849, 3059, 3079, 3132, 3139, 3152, 3170, 3172, 3174, 3186, 3188, 3569, 3672
Zero-point energy: 136.5 kcal/mol
Entropy at 298.15 K (vibrations below 60 cm^-1 counted as 60): 537.2 J/(mol K)
Rotational constants (GHz): 0.940, 0.218, 0.199

CC(=O)/C=N\OC(=O)Cc1ccc(N)cc1, C11H12N2O3

Frequencies (harmonic, cm-1): 18, 28, 35, 50, 62, 106, 144, 161, 191, 256, 273, 285, 292, 343, 370, 399, 406, 416, 487, 504, 525, 589, 621, 626, 653, 662, 688, 740, 788, 814, 834, 839, 866, 896, 926, 942, 958, 960, 973, 1034, 1036, 1058, 1092, 1144, 1160, 1201, 1232, 1240, 1262, 1309, 1316, 1329, 1347, 1360, 1397, 1464, 1468, 1474, 1478, 1562, 1633, 1659, 1666, 1676, 1748, 1842, 3054, 3059, 3121, 3132, 3161, 3164, 3170, 3181, 3185, 3186, 3570, 3673
Zero-point energy: 136.6 kcal/mol
Entropy at 298.15 K (vibrations below 60 cm^-1 counted as 60): 527.7 J/(mol K)
Rotational constants (GHz): 0.686, 0.403, 0.286